Calculated enthalpies of isomers (gas phase, 298.15 K)

C8H13ClO (±0.8 kJ/mol)

isomer                       relative enthalpy (kJ/mol)
CC(=O)[C@H]1CC[C@H](Cl)CC1   0.0
CC(=O)[C@H]1CC[C@@H](Cl)CC1  2.1

C5H5BrOS (±1.5 kJ/mol)

isomer         relative enthalpy (kJ/mol)
OCc1ccc(Br)s1  0.0
COc1cscc1Br    27.2

C9H10N2O3 (±1 kJ/mol)

isomer                            relative enthalpy (kJ/mol)
C/N=C(/CO)c1ccc([N+](=O)[O-])cc1  0.0
C/N=C(\CO)c1ccc([N+](=O)[O-])cc1  17.0

C10H18OSi (±2 kJ/mol)

isomer                            relative enthalpy (kJ/mol)
CC(=O)C1=CCC[C@@H]1[Si](C)(C)C    0.0
CC(=O)[C@@H]1CCC=C1[Si](C)(C)C    4.4
CC(=O)C[C@@H]1C=C([Si](C)(C)C)C1  106.0

C15H13FN4O3 (±4 kJ/mol)

isomer                                         relative enthalpy (kJ/mol)
C#Cc1ccncc1COC(=O)n1cc(F)nc1NC(=O)CC           0.0
COc1c(OCF)c[nH]c1C(=O)N(C#N)[C@@H]1Cc2ccncc21  157.8

C16H29NO2S (±1.3 kJ/mol)

isomer                                     relative enthalpy (kJ/mol)
O=S(=O)(C1CCCCCCC1)[C@@]12CCCC[C@@H]1CCN2  0.0
O=S(=O)(C1CCCCCCC1)[C@@]12CCCC[C@H]1CCN2   25.5

C12H24N2O3S (±1.2 kJ/mol)

isomer                                                   relative enthalpy (kJ/mol)
CC[C@@H]1CC[C@@H]2CC[C@@H](O)CN[C@H]2[C@H]1S(N)(=O)=O    0.0
CC[C@@H]1CC[C@@H]2CC[C@@H](O)CN[C@H]2[C@@H]1S(N)(=O)=O   2.1
CC[C@@H]1CC[C@@H]2CC[C@@H](O)CN[C@@H]2[C@@H]1S(N)(=O)=O  2.3
CC[C@@H]1CC[C@H]2CC[C@@H](O)CN[C@@H]2[C@@H]1S(N)(=O)=O   6.6

C6H9NO3 (±1.9 kJ/mol)

isomer                       relative enthalpy (kJ/mol)
O=C(O)N1CCCCC1=O             0.0
O=C(O)C[C@@H]1CCC(=O)N1      11.7
CC(=O)O[C@@H]1CCC(=O)N1      24.8
COC(=O)[C@@H]1CCC(=O)N1      69.7
CC(=O)O[C@@H]1NC(=O)[C@H]1C  104.1
O=C[C@@H]1NC(=O)[C@H]1CCO    203.2